Distorted molecules, computed positions (Å) and forces (eV/Å, ±0.009). Atoms in the order of the SMILES, hydrogens last

CC(=O)c1ccc(C(F)(F)F)s1:

Energy above the relaxed shape: 8.179 eV

{"atoms": ["C", "C", "O", "C", "C", "C", "C", "C", "F", "F", "F", "S", "H", "H", "H", "H", "H"],
 "positions": [[-1.694, 1.568, 2.252], [-0.331, 1.257, 1.747], [0.868, 1.989, 2.096], [0.2, 0.512, 0.578], [-0.837, -0.166, -0.075], [-0.395, -1.029, -1.076], [0.813, -0.75, -1.263], [2.01, -1.537, -2.271], [2.654, -2.144, -1.564], [2.457, -0.718, -2.952], [1.133, -2.049, -3.144], [1.645, 0.172, -0.095], [-2.049, 0.684, 2.738], [-2.184, 1.943, 1.5], [-1.547, 2.09, 3.213], [-2.069, -0.339, 0.085], [-0.838, -1.482, -1.858]],
 "forces": [[4.453, -2.595, 5.156], [10.022, 4.273, -0.416], [-6.218, -2.605, 0.23], [-7.729, -0.438, 2.265], [-4.371, -1.591, 0.715], [-3.335, 1.291, 0.932], [10.968, -1.318, -2.16], [-18.309, 4.788, 0.794], [8.88, -8.93, 6.755], [8.569, 9.433, -6.484], [-1.134, -4.679, -0.955], [1.528, 0.653, -0.277], [-1.02, -1.122, -0.754], [-3.384, 2.185, -3.45], [-0.053, 1.11, -1.072], [3.509, 1.434, 0.499], [-2.377, -1.891, -1.78]]}

COC[C@H]1CC[C@H](c2ccc(N)cc2)C1=O:

Energy above the relaxed shape: 1.007 eV

{"atoms": ["C", "O", "C", "C", "C", "C", "C", "C", "C", "C", "C", "N", "C", "C", "C", "O", "H", "H", "H", "H", "H", "H", "H", "H", "H", "H", "H", "H", "H", "H", "H", "H", "H"],
 "positions": [[-0.985, 4.743, 0.383], [-1.155, 3.349, 0.272], [-1.43, 2.757, 1.523], [-1.47, 1.259, 1.331], [-2.47, 0.737, 0.296], [-1.795, -0.514, -0.278], [-0.318, -0.114, -0.392], [0.663, -1.229, -0.586], [0.988, -2.094, 0.459], [1.867, -3.15, 0.271], [2.455, -3.373, -0.975], [3.297, -4.47, -1.179], [2.136, -2.512, -2.025], [1.255, -1.457, -1.825], [-0.111, 0.741, 0.855], [0.937, 0.972, 1.403], [-0.153, 4.985, 1.051], [-0.705, 5.238, -0.908], [-1.892, 5.222, 0.764], [-0.641, 3.009, 2.24], [-2.386, 3.128, 1.914], [-1.649, 0.794, 2.305], [-3.448, 0.531, 0.724], [-2.59, 1.481, -0.49], [-2.213, -0.828, -1.231], [-1.885, -1.352, 0.417], [-0.229, 0.598, -1.223], [0.564, -1.934, 1.442], [2.106, -3.807, 1.099], [3.764, -4.785, -0.345], [3.953, -4.345, -1.932], [2.58, -2.67, -3.0], [1.027, -0.796, -2.652]],
 "forces": [[0.726, 1.025, -3.439], [0.084, 0.336, -0.293], [0.0, 0.065, 0.13], [-0.023, -0.018, -0.011], [0.036, -0.019, 0.018], [-0.03, 0.004, 0.006], [0.028, 0.009, -0.006], [-0.008, 0.005, -0.006], [0.026, -0.018, -0.009], [-0.008, -0.007, 0.037], [-0.03, 0.041, -0.008], [0.023, -0.022, 0.005], [0.019, -0.028, 0.013], [-0.003, 0.013, -0.009], [0.006, 0.012, -0.012], [-0.002, -0.003, 0.001], [0.095, 0.068, -0.284], [-0.912, -1.566, 4.205], [0.012, 0.082, -0.289], [-0.005, -0.007, -0.004], [-0.001, -0.006, -0.001], [0.0, 0.01, -0.008], [-0.005, -0.003, 0.005], [-0.009, 0.023, -0.024], [0.0, -0.003, -0.005], [0.0, 0.001, 0.004], [0.0, -0.011, 0.007], [-0.008, -0.001, 0.009], [-0.005, 0.013, -0.017], [-0.006, 0.006, -0.014], [0.0, -0.003, -0.001], [-0.002, 0.007, -0.002], [0.001, -0.003, 0.002]]}